**Computed enthalpies of isomers of C8H16O (isolated molecules, 298.15 K, ±1.7 kJ/mol)**

{"isomer": "CCOC1CCCCC1", "relative_enthalpy_kj_per_mol": 0}
{"isomer": "OCC1CCCCCC1", "relative_enthalpy_kj_per_mol": 8}
{"isomer": "OC1CCCCCCC1", "relative_enthalpy_kj_per_mol": 12}
{"isomer": "CC[C@H]1CCCOCC1", "relative_enthalpy_kj_per_mol": 31}
{"isomer": "CC(C)(C)C[C@H]1CCO1", "relative_enthalpy_kj_per_mol": 80}
{"isomer": "CCOCCC1CCC1", "relative_enthalpy_kj_per_mol": 107}